Reaction thermochemistry, calculated (isolated molecules, 298.15 K, ±0.9 kcal/mol)

reaction	type	ΔH (kcal/mol)
C=CC=CC(=O)Cc1ccccc1 + O[N+](=O)[O-] → C=CC=CC(=O)Cc1cccc([N+](=O)[O-])c1 + O	nitration of the aromatic ring with nitric acid	-30.7